Conformers (calculated, isolated molecules, atoms numbered as in the SMILES, hydrogens last, from a machine-learned potential, ±0.1 kcal/mol)

Nc1ccc(C[C@H](Br)OC(F)(F)F)cc1:

{"conformer": "1", "shape": "H16-N1-C2-C3 -157°; C4-C5-C6-C7 86°; C5-C6-C7-Br8 -173°; C6-C7-O9-C10 -142°; C7-O9-C10-F11 60°", "relative_energy_kcal_per_mol": 0.00}
{"conformer": "2", "shape": "H16-N1-C2-C3 -26°; C4-C5-C6-C7 -90°; C5-C6-C7-Br8 -173°; C6-C7-O9-C10 -142°; C7-O9-C10-F11 -59°", "relative_energy_kcal_per_mol": 0.08}
{"conformer": "3", "shape": "H16-N1-C2-C3 -156°; C4-C5-C6-C7 -75°; C5-C6-C7-Br8 -65°; C6-C7-O9-C10 -142°; C7-O9-C10-F11 63°", "relative_energy_kcal_per_mol": 0.71}
{"conformer": "4", "shape": "H16-N1-C2-C3 27°; C4-C5-C6-C7 -99°; C5-C6-C7-Br8 62°; C6-C7-O9-C10 -144°; C7-O9-C10-F11 61°", "relative_energy_kcal_per_mol": 1.33}
{"conformer": "5", "shape": "H16-N1-C2-C3 157°; C4-C5-C6-C7 83°; C5-C6-C7-Br8 63°; C6-C7-O9-C10 -143°; C7-O9-C10-F11 -59°", "relative_energy_kcal_per_mol": 1.45}

CNc1ccccc1SCC[C@](C)(C(=O)OC)c1cccnn1:

{"conformer": "1", "shape": "C1-N2-C3-C4 -17°; C7-C8-S9-C10 -80°; C8-S9-C10-C11 -69°; S9-C10-C11-C12 161°; C10-C11-C12-C13 -178°", "relative_energy_kcal_per_mol": 0.00}
{"conformer": "2", "shape": "C1-N2-C3-C4 17°; C7-C8-S9-C10 108°; C8-S9-C10-C11 -67°; S9-C10-C11-C12 174°; C10-C11-C12-C13 -67°", "relative_energy_kcal_per_mol": 0.80}
{"conformer": "3", "shape": "C1-N2-C3-C4 -17°; C7-C8-S9-C10 -109°; C8-S9-C10-C11 65°; S9-C10-C11-C12 -147°; C10-C11-C12-C13 71°", "relative_energy_kcal_per_mol": 0.98}
{"conformer": "4", "shape": "C1-N2-C3-C4 -14°; C7-C8-S9-C10 -87°; C8-S9-C10-C11 -75°; S9-C10-C11-C12 -87°; C10-C11-C12-C13 170°", "relative_energy_kcal_per_mol": 1.05}
{"conformer": "5", "shape": "C1-N2-C3-C4 19°; C7-C8-S9-C10 106°; C8-S9-C10-C11 173°; S9-C10-C11-C12 178°; C10-C11-C12-C13 51°", "relative_energy_kcal_per_mol": 2.78}